Calculated forces (±0.2 kcal/mol/Å), one bond to hydrogen stretched or pressed. Atoms in the order of the SMILES, hydrogens last

| molecule | bond | relaxed length (Å) | length (Å) | force on H, away from its neighbour (kcal/mol/Å) | energy above the relaxed shape (kcal/mol) |
| --- | --- | --- | --- | --- | --- |
| C#CC/C=N/CC(=C)C | C9–H19 | 1.092 | 0.961 | 144.8 | 8.3 |